Effects of one substituent, computed (isolated molecules, 298.15 K, ±0.5 kcal/mol)

Bond dissociation enthalpy:

substituent	molecule	product	bond dissociation enthalpy (kcal/mol)
phenyl	COc1cccc(CCc2ccccc2)c1	[CH2]c1cccc(OC)c1 + [CH2]c1ccccc1	66.9
chloro	COc1cccc(CCCl)c1	[CH2]c1cccc(OC)c1 + [CH2]Cl	76.7
ethyl	CCCCc1cccc(OC)c1	[CH2]CC + [CH2]c1cccc(OC)c1	77.1
H	CCc1cccc(OC)c1	[CH3] + [CH2]c1cccc(OC)c1	77.4
nitro	COc1cccc(CC[N+](=O)[O-])c1	[CH2]c1cccc(OC)c1 + [CH2][N+](=O)[O-]	79.2

substituent	molecule	product	bond dissociation enthalpy (kcal/mol)
2-furyl	ClCCSCc1ccco1	ClCCS[CH]c1ccco1 + [H]	83.8
trimethylsilyl	C[Si](C)(C)CSCCCl	C[Si](C)(C)[CH]SCCCl + [H]	89.3
bromo	ClCCSCBr	ClCCS[CH]Br + [H]	92.3
methoxy	COCSCCCl	CO[CH]SCCCl + [H]	93.3
H	CSCCCl	[CH2]SCCCl + [H]	93.6

Proton affinity:

substituent	molecule	product	proton affinity (kcal/mol)
bromo	C#Cc1ccc(Br)nc1	C#Cc1ccc(Br)[nH+]c1	214.9
hydroxy	C#Cc1ccc(O)nc1	C#Cc1ccc(O)[nH+]c1	215.8
methylthio	C#Cc1ccc(SC)nc1	C#Cc1ccc(SC)[nH+]c1	221.7
methoxycarbonyl	C#Cc1ccc(C(=O)OC)nc1	C#Cc1ccc(C(=O)OC)[nH+]c1	223.8
isopropyl	C#Cc1ccc(C(C)C)nc1	C#Cc1ccc(C(C)C)[nH+]c1	225.7